Calculated bonds broken and formed (isolated molecules, 298.15 K, bond dissociation enthalpies in kJ/mol, ±2 kJ/mol)

O=C(O)Cc1ccnc(O)c1 + [H][H] -> CC(=O)O + Oc1ccccn1; broken C-C in O=C(O)Cc1ccnc(O)c1 408.8, H-H in [H][H] 435.4; formed C-H in CC(=O)O 412.6, C-H in Oc1ccccn1 470.6; ΔH 844.2 - 883.2 = -39.0 kJ/mol

C#CC1CC(N)CCC1=O + BrBr -> C#CC1CC(Br)CCC1=O + NBr; broken C-N in C#CC1CC(N)CCC1=O 363.3, Br-Br in BrBr 192.5; formed C-Br in C#CC1CC(Br)CCC1=O 298.3, N-Br in NBr 217.8; ΔH 555.8 - 516.1 = 39.7 kJ/mol